# Proton affinities of NC(=O)C(N)C(=O)OCC1CC1 (calculated, gas phase, 298.15 K, ±0.02 eV)

ion formed,atom,proton affinity (eV)
NC(=O)C([NH3+])C(=O)OCC1CC1,N,9.762
NC(=[OH+])C(N)C(=O)OCC1CC1,O,9.548